Isomers of C7H12OS (calculated, gas phase, 298.15 K, ±0.8 kJ/mol)

| isomer | enthalpy above the lowest of these (kJ/mol) |
| --- | --- |
| C1CC[C@H]2SOC[C@@H]2C1 | 5.4 |
| C1CC[C@H]2SOC[C@H]2C1 | 0.0 |